Reaction thermochemistry, calculated (isolated molecules, 298.15 K, from a machine-learned potential, ±0.7 kcal/mol)

{"reaction": "CP(C)Nc1nnn[nH]1 + chlorine (ClCl) ⇌ CP(CCl)Nc1nnn[nH]1 + hydrogen chloride (Cl)", "type": "chlorination of a saturated carbon", "delta_h_kcal_per_mol": -26.3, "delta_g_kcal_per_mol": -25.5, "log10_k": 18.7}
{"reaction": "CS(=O)(=O)CN=CCC(=O)O + methanol (CO) ⇌ COC(=O)CC=NCS(C)(=O)=O + water (O)", "type": "esterification with methanol", "delta_h_kcal_per_mol": -5.2, "delta_g_kcal_per_mol": -3.8, "log10_k": 2.8}
{"reaction": "CS(=O)(=O)CN=CCC(=O)O + hydrogen ([H][H]) ⇌ CS(=O)(=O)CNCCC(=O)O", "type": "hydrogenation of the C=N bond", "delta_h_kcal_per_mol": -22.3, "delta_g_kcal_per_mol": -13.0, "log10_k": 9.5}
{"reaction": "CC(=O)c1cscc1-c1ccccc1 + chlorine (ClCl) ⇌ CC(=O)c1c(-c2ccccc2)csc1Cl + hydrogen chloride (Cl)", "type": "chlorination of the aromatic ring", "delta_h_kcal_per_mol": -23.8, "delta_g_kcal_per_mol": -23.6, "log10_k": 17.3}
{"reaction": "CC(=O)c1cscc1-c1ccccc1 + methanol (CO) ⇌ COC(C)(O)c1cscc1-c1ccccc1", "type": "addition of methanol to the carbonyl group", "delta_h_kcal_per_mol": -8.2, "delta_g_kcal_per_mol": 5.4, "log10_k": -4.0}
{"reaction": "COC(=O)CNC(=O)CS(C)=O + chlorine (ClCl) ⇌ COC(=O)CNC(=O)C(Cl)S(C)=O + hydrogen chloride (Cl)", "type": "chlorination of a saturated carbon", "delta_h_kcal_per_mol": -21.2, "delta_g_kcal_per_mol": -20.8, "log10_k": 15.3}
{"reaction": "COC(=O)CNC(=O)CS(C)=O + methane (C) ⇌ COC(=O)CNC(C)=O + dimethyl sulfoxide (CS(C)=O)", "type": "exchange of groups with methane", "delta_h_kcal_per_mol": 6.4, "delta_g_kcal_per_mol": 2.0, "log10_k": -1.5}